Bond lengths and angles, computed (isolated molecules, atoms numbered as in the SMILES, hydrogens last):

C[Si](C)(C)/C=C/C=C/c1cccs1

bond	length (Å)
C1-Si2	1.869
Si2-C3	1.869
Si2-C4	1.868
Si2-C5	1.860
C5=C6	1.348
C6-C7	1.448
C7=C8	1.347
C8-C9	1.446
C9:C10	1.374
C10:C11	1.419
C11:C12	1.365
C12:S13	1.713
S13:C9	1.726

angle	value (degrees)
C1-Si2-C3	109.0
C1-Si2-C4	109.9
C1-Si2-C5	109.3
C3-Si2-C4	110.1
C3-Si2-C5	109.2
C4-Si2-C5	109.3
Si2-C5-C6	124.6
C5-C6-C7	124.5
C6-C7-C8	123.0
C7-C8-C9	126.2
C8-C9-C10	126.5
C8-C9-S13	123.1
C10-C9-S13	110.4
C9-C10-C11	113.3

C[Si](C)(C)/C=C\C=C/c1cccs1

bond	length (Å)
C1-Si2	1.871
Si2-C3	1.868
Si2-C4	1.869
Si2-C5	1.872
C5=C6	1.350
C6-C7	1.451
C7=C8	1.349
C8-C9	1.456
C9:C10	1.375
C10:C11	1.418
C11:C12	1.367
C12:S13	1.708
S13:C9	1.726

angle	value (degrees)
C1-Si2-C3	109.0
C1-Si2-C4	109.9
C1-Si2-C5	110.9
C3-Si2-C4	109.4
C3-Si2-C5	106.7
C4-Si2-C5	110.9
Si2-C5-C6	128.1
C5-C6-C7	124.5
C6-C7-C8	126.4
C7-C8-C9	126.9
C8-C9-C10	130.6
C8-C9-S13	119.1
C10-C9-S13	110.2
C9-C10-C11	113.1